Proton affinities, calculated (gas phase, 298.15 K, from a machine-learned potential, ±2 kJ/mol):

c1c(CC2CCCC3CCSCC3CN2)nnc2nn[nH]c12:

{"ion_formed": "c1c(CC2CCCC3CCSCC3C[NH2+]2)nnc2nn[nH]c12", "atom": "N", "proton_affinity_kj_per_mol": 1001.4}
{"ion_formed": "c1c(CC2CCCC3CCSCC3CN2)[nH+]nc2nn[nH]c12", "atom": "N", "proton_affinity_kj_per_mol": 981.5}
{"ion_formed": "c1c(CC2CCCC3CCSCC3CN2)n[nH+]c2nn[nH]c12", "atom": "N", "proton_affinity_kj_per_mol": 924.1}
{"ion_formed": "c1c(CC2CCCC3CC[SH+]CC3CN2)nnc2nn[nH]c12", "atom": "S", "proton_affinity_kj_per_mol": 893.0}
{"ion_formed": "c1c(CC2CCCC3CCSCC3CN2)nnc2[nH+]n[nH]c12", "atom": "N", "proton_affinity_kj_per_mol": 881.5}
{"ion_formed": "c1c(CC2CCCC3CCSCC3CN2)nnc2n[nH+][nH]c12", "atom": "N", "proton_affinity_kj_per_mol": 815.8}

OB(O)C(Br)Oc1n[nH]c(Oc2nnno2)n1:

{"ion_formed": "OB(O)C(Br)Oc1n[nH]c(Oc2nnno2)[nH+]1", "atom": "N", "proton_affinity_kj_per_mol": 858.0}
{"ion_formed": "OB(O)C(Br)Oc1nc(Oc2nnno2)[nH][nH+]1", "atom": "N", "proton_affinity_kj_per_mol": 848.1}
{"ion_formed": "OB(O)C(Br)Oc1n[nH]c(Oc2[nH+]nno2)n1", "atom": "N", "proton_affinity_kj_per_mol": 817.6}
{"ion_formed": "OB(O)C(Br)[OH+]c1n[nH]c(Oc2nnno2)n1", "atom": "O", "proton_affinity_kj_per_mol": 752.4}
{"ion_formed": "OB(O)C(Br)Oc1n[nH]c(Oc2n[nH+]no2)n1", "atom": "N", "proton_affinity_kj_per_mol": 737.4}
{"ion_formed": "OB(O)C(Br)Oc1n[nH]c(Oc2nn[nH+]o2)n1", "atom": "N", "proton_affinity_kj_per_mol": 697.3}

C#Cc1cnc(CC)cn1:

{"ion_formed": "C#Cc1cnc(CC)c[nH+]1", "atom": "N", "proton_affinity_kj_per_mol": 901.2}
{"ion_formed": "C#Cc1c[nH+]c(CC)cn1", "atom": "N", "proton_affinity_kj_per_mol": 897.3}

NCCO[SiH2]N:

{"ion_formed": "N[SiH2]OCC[NH3+]", "atom": "N", "proton_affinity_kj_per_mol": 951.1}
{"ion_formed": "NCCO[SiH2][NH3+]", "atom": "N", "proton_affinity_kj_per_mol": 944.7}

CSC(O)C(=O)OC[N+](=O)[O-]:

{"ion_formed": "C[SH+]C(O)C(=O)OC[N+](=O)[O-]", "atom": "S", "proton_affinity_kj_per_mol": 821.6}
{"ion_formed": "CSC(O)C(=[OH+])OC[N+](=O)[O-]", "atom": "O", "proton_affinity_kj_per_mol": 790.5}
{"ion_formed": "CSC([OH2+])C(=O)OC[N+](=O)[O-]", "atom": "O", "proton_affinity_kj_per_mol": 778.8}
{"ion_formed": "CSC(O)C(=O)[OH+]C[N+](=O)[O-]", "atom": "O", "proton_affinity_kj_per_mol": 721.9}

CN(C)c1ccncc1N:

{"ion_formed": "CN(C)c1cc[nH+]cc1N", "atom": "N", "proton_affinity_kj_per_mol": 990.2}
{"ion_formed": "C[NH+](C)c1ccncc1N", "atom": "N", "proton_affinity_kj_per_mol": 928.9}
{"ion_formed": "CN(C)c1ccncc1[NH3+]", "atom": "N", "proton_affinity_kj_per_mol": 888.7}

NCNC(=O)OCC1CC1:

{"ion_formed": "[NH3+]CNC(=O)OCC1CC1", "atom": "N", "proton_affinity_kj_per_mol": 928.8}
{"ion_formed": "NCNC(=[OH+])OCC1CC1", "atom": "O", "proton_affinity_kj_per_mol": 918.9}

3-cyanopyridine (N#Cc1cccnc1):

{"ion_formed": "N#Cc1ccc[nH+]c1", "atom": "N", "proton_affinity_kj_per_mol": 874.2}
{"ion_formed": "[NH+]#Cc1cccnc1", "atom": "N", "proton_affinity_kj_per_mol": 789.0}